# Electron affinities of radicals, calculated (isolated molecules, 298.15 K, ±0.5 kcal/mol)

| radical | anion | electron affinity (kcal/mol) |
| --- | --- | --- |
| O=C1OC(F)C[C]1S | O=C1OC(F)C[C-]1S | 48.4 |
| O=C1OC(F)CC1[S] | O=C1OC(F)CC1[S-] | 67.2 |
| C[Si](C)(C)C[C](O)C=O | C[Si](C)(C)C[C-](O)C=O | 30.8 |